Distorted molecules: calculated positions (Å) and forces (eV/Å, ±0.009); atoms in the order of the SMILES, hydrogens last

**C/N=C(/CCCl)[S@](C)=O**

Energy above the relaxed shape: 0.164 eV

| atom | x (Å) | y (Å) | z (Å) | Fx (eV/Å) | Fy (eV/Å) | Fz (eV/Å) |
| --- | --- | --- | --- | --- | --- | --- |
| C1 | 2.297 | -0.639 | 0.603 | -0.169 | 1.303 | -1.459 |
| N2 | 1.227 | 0.359 | 0.698 | -1.319 | -1.086 | -0.268 |
| C3 | -0.004 | -0.024 | 0.588 | 1.800 | 0.820 | 0.521 |
| C4 | -1.103 | 0.981 | 0.711 | -0.386 | 0.310 | -0.510 |
| C5 | -0.711 | 2.329 | 0.101 | -1.597 | -0.218 | 0.277 |
| Cl6 | -0.550 | 2.209 | -1.652 | 0.140 | -0.131 | -0.557 |
| S7 | -0.590 | -1.740 | 0.410 | 0.754 | -0.272 | -0.458 |
| C8 | -0.483 | -1.691 | -1.411 | 0.663 | -0.236 | 0.737 |
| O9 | -2.014 | -1.726 | 0.768 | -0.569 | -0.007 | 0.100 |
| H10 | 2.780 | -0.523 | -0.391 | -0.405 | -0.186 | 0.442 |
| H11 | 1.990 | -1.646 | 0.746 | -0.245 | -0.890 | 0.171 |
| H12 | 3.045 | -0.349 | 1.293 | 0.714 | 0.067 | 0.873 |
| H13 | -1.374 | 1.127 | 1.761 | 0.081 | -0.079 | -0.046 |
| H14 | -1.986 | 0.565 | 0.216 | -0.016 | 0.250 | 0.136 |
| H15 | 0.219 | 2.660 | 0.483 | 0.771 | 0.384 | 0.357 |
| H16 | -1.516 | 3.069 | 0.261 | 0.555 | -0.382 | 0.119 |
| H17 | -1.070 | -0.860 | -1.720 | -0.544 | 0.538 | -0.462 |
| H18 | -0.830 | -2.634 | -1.793 | -0.359 | -0.295 | -0.053 |
| H19 | 0.554 | -1.559 | -1.708 | 0.136 | 0.109 | 0.078 |

**C#CC/N=C\CC#N**

Energy above the relaxed shape: 0.184 eV

| atom | x (Å) | y (Å) | z (Å) | Fx (eV/Å) | Fy (eV/Å) | Fz (eV/Å) |
| --- | --- | --- | --- | --- | --- | --- |
| C1 | -1.028 | -2.455 | 0.044 | -0.963 | -1.202 | -0.742 |
| C2 | -0.268 | -1.774 | 0.663 | 0.522 | 0.734 | 0.439 |
| C3 | 0.589 | -0.848 | 1.382 | -0.214 | 1.207 | -0.794 |
| N4 | -0.012 | 0.512 | 1.510 | -0.125 | 0.083 | -0.123 |
| C5 | -0.184 | 1.245 | 0.472 | 0.534 | -1.371 | 1.267 |
| C6 | 0.137 | 0.844 | -0.913 | -0.852 | 0.046 | -1.489 |
| C7 | 0.258 | 2.001 | -1.825 | -0.035 | -3.762 | 2.871 |
| N8 | 0.329 | 2.935 | -2.444 | 0.252 | 3.436 | -2.418 |
| H9 | -1.671 | -3.157 | -0.449 | 0.200 | 0.336 | 0.123 |
| H10 | 0.786 | -1.221 | 2.360 | 0.060 | -0.149 | 0.757 |
| H11 | 1.545 | -0.752 | 0.873 | 0.234 | -0.126 | -0.101 |
| H12 | -0.620 | 2.202 | 0.616 | -0.338 | 0.767 | 0.207 |
| H13 | -0.719 | 0.252 | -1.293 | 0.403 | 0.065 | 0.161 |
| H14 | 1.000 | 0.199 | -0.957 | 0.322 | -0.065 | -0.159 |

**Cc1ccc(/N=C/C=C\CN)cc1**

Energy above the relaxed shape: 2.846 eV

| atom | x (Å) | y (Å) | z (Å) | Fx (eV/Å) | Fy (eV/Å) | Fz (eV/Å) |
| --- | --- | --- | --- | --- | --- | --- |
| C1 | -1.103 | -0.944 | 4.615 | 0.081 | -0.175 | 0.071 |
| C2 | -0.436 | -0.805 | 3.275 | -0.500 | -0.464 | 1.498 |
| C3 | -0.763 | 0.251 | 2.425 | -2.688 | -1.826 | 6.861 |
| C4 | -0.070 | 0.150 | 1.381 | -3.151 | 11.229 | -9.551 |
| C5 | 0.829 | -0.514 | 0.778 | 4.533 | -5.269 | -0.629 |
| N6 | 1.510 | -0.405 | -0.452 | -0.326 | 0.485 | 0.086 |
| C7 | 0.833 | -0.034 | -1.475 | -0.133 | 0.061 | 0.020 |
| C8 | 1.496 | 0.145 | -2.757 | 0.051 | -0.076 | 0.031 |
| C9 | 0.873 | 0.557 | -3.871 | -0.025 | 0.010 | 0.018 |
| C10 | -0.587 | 0.915 | -3.959 | -0.032 | -0.004 | 0.028 |
| N11 | -0.899 | 2.059 | -3.091 | 0.022 | -0.036 | -0.028 |
| C12 | 1.184 | -1.554 | 1.635 | 1.017 | -1.119 | -0.135 |
| C13 | 0.544 | -1.703 | 2.858 | 0.056 | -0.174 | 0.156 |
| H14 | -0.781 | -0.155 | 5.295 | 0.003 | 0.012 | -0.004 |
| H15 | -0.861 | -1.900 | 5.074 | -0.022 | 0.007 | 0.040 |
| H16 | -2.187 | -0.876 | 4.523 | 0.003 | 0.009 | -0.013 |
| H17 | -1.507 | 0.974 | 2.735 | 0.222 | 0.100 | -0.504 |
| H18 | -0.396 | 1.239 | 0.554 | 0.815 | -2.728 | 1.948 |
| H19 | -0.238 | 0.160 | -1.422 | 0.007 | 0.069 | 0.032 |
| H20 | 2.555 | -0.076 | -2.772 | -0.012 | 0.007 | -0.001 |
| H21 | 1.458 | 0.659 | -4.776 | 0.008 | 0.003 | -0.005 |
| H22 | -0.839 | 1.091 | -5.008 | 0.000 | -0.002 | -0.017 |
| H23 | -1.198 | 0.073 | -3.625 | 0.014 | 0.018 | -0.006 |
| H24 | -1.842 | 2.381 | -3.268 | -0.003 | -0.001 | 0.004 |
| H25 | -0.280 | 2.829 | -3.308 | 0.003 | 0.014 | 0.003 |
| H26 | 1.956 | -2.242 | 1.320 | 0.074 | -0.183 | 0.118 |
| H27 | 0.820 | -2.527 | 3.504 | -0.017 | 0.035 | -0.019 |

**CO/C(CS)=N/CN**

Energy above the relaxed shape: 0.991 eV

| atom | x (Å) | y (Å) | z (Å) | Fx (eV/Å) | Fy (eV/Å) | Fz (eV/Å) |
| --- | --- | --- | --- | --- | --- | --- |
| C1 | -0.351 | -2.296 | 1.114 | -0.471 | 2.751 | 0.512 |
| O2 | -0.251 | -1.879 | -0.268 | -0.274 | 1.879 | 0.644 |
| C3 | -0.231 | -0.504 | -0.411 | 0.867 | 2.004 | 0.111 |
| C4 | -0.061 | -0.068 | -1.880 | -0.776 | -5.062 | 0.965 |
| S5 | 1.647 | -0.253 | -2.382 | 0.406 | 2.063 | -0.895 |
| N6 | -0.206 | 0.358 | 0.556 | -0.310 | -3.813 | -0.171 |
| C7 | -0.009 | 1.733 | 0.330 | -1.889 | 1.754 | -1.625 |
| N8 | 0.100 | 2.533 | 1.511 | -4.561 | 1.033 | 0.820 |
| H9 | -0.460 | -3.330 | 1.057 | 0.208 | -1.653 | 0.193 |
| H10 | 0.497 | -1.890 | 1.716 | -0.432 | -0.714 | -0.637 |
| H11 | -1.263 | -1.841 | 1.587 | 0.696 | -0.441 | -0.561 |
| H12 | -0.379 | 0.883 | -2.076 | -0.548 | 2.491 | -0.235 |
| H13 | -0.735 | -0.778 | -2.436 | 0.776 | 0.738 | 0.092 |
| H14 | 1.882 | -1.468 | -2.047 | -0.115 | -1.601 | 0.561 |
| H15 | -0.956 | 2.163 | -0.251 | 1.951 | -0.712 | 0.941 |
| H16 | 0.880 | 1.901 | -0.291 | -0.116 | 0.079 | 0.076 |
| H17 | 0.781 | 2.275 | 2.133 | 2.415 | -1.042 | 1.277 |
| H18 | -0.800 | 2.432 | 2.148 | 2.174 | 0.247 | -2.071 |